Computed positions (Å), relaxed molecules. Atoms in the order of the SMILES, hydrogens last

## CC(=N)C1CCC1

Positions:
C1 0.996 -1.148 1.870
C2 0.081 -1.202 0.684
N3 -0.797 -2.125 0.615
C4 0.284 -0.124 -0.338
C5 0.084 1.353 0.099
C6 -0.467 1.630 -1.315
C7 -0.751 0.119 -1.456
H8 2.037 -1.199 1.549
H9 0.872 -0.202 2.401
H10 0.783 -1.971 2.545
H11 -1.340 -2.026 -0.243
H12 1.283 -0.230 -0.769
H13 -0.703 1.424 0.850
H14 0.956 1.909 0.435
H15 -1.307 2.314 -1.407
H16 0.327 1.946 -1.990
H17 -1.757 -0.117 -1.108
H18 -0.583 -0.352 -2.422

Double bond: C2=N3

Angles: C1–C2–N3 119°, C1–C2–C4 116°, N3–C2–C4 125°, C2–C4–C5 118°, C2–C4–C7 121°, C5–C4–C7 88°, C4–C5–C6 88°, C5–C6–C7 88°, C4–C7–C6 88°

## Nc1ccc([C@@H]2CC[C@H](N)CC2)cc1

Positions:
N1 3.661 3.490 1.407
C2 2.619 2.584 1.177
C3 2.332 2.146 -0.118
C4 1.342 1.199 -0.339
C5 0.604 0.655 0.714
C6 -0.467 -0.377 0.471
C7 0.106 -1.663 -0.131
C8 -0.983 -2.709 -0.343
C9 -2.130 -2.190 -1.205
N10 -1.640 -1.946 -2.565
C11 -2.679 -0.888 -0.628
C12 -1.591 0.159 -0.420
C13 0.899 1.100 2.000
C14 1.890 2.048 2.236
H15 3.553 4.024 2.255
H16 3.849 4.097 0.627
H17 2.891 2.547 -0.952
H18 1.142 0.881 -1.355
H19 -0.906 -0.631 1.444
H20 0.576 -1.428 -1.088
H21 0.884 -2.059 0.524
H22 -1.393 -3.011 0.625
H23 -0.561 -3.608 -0.799
H24 -2.934 -2.937 -1.188
H25 -1.296 -2.808 -2.969
H26 -2.398 -1.629 -3.156
H27 -3.159 -1.114 0.329
H28 -3.460 -0.498 -1.287
H29 -2.016 1.058 0.029
H30 -1.174 0.445 -1.386
H31 0.345 0.699 2.840
H32 2.100 2.370 3.248

Aromatic bonds: C2:C3, C2:C14, C3:C4, C4:C5, C5:C13, C13:C14

Angles: N1–C2–C3 121°, N1–C2–C14 121°, C3–C2–C14 118°, C2–C3–C4 121°, C3–C4–C5 122°, C4–C5–C6 121°, C4–C5–C13 117°, C6–C5–C13 121°, C5–C6–C7 112°, C5–C6–C12 112°, C7–C6–C12 110°, C6–C7–C8 111°, C7–C8–C9 112°, C8–C9–N10 109°, C8–C9–C11 110°, N10–C9–C11 109°, C9–C11–C12 112°, C6–C12–C11 111°, C5–C13–C14 122°, C2–C14–C13 120°

C9 [C@H]: H24, N10, C11 anticlockwise seen from C8

## Fc1ccnc(Cc2ccccc2)n1

Positions:
F1 -4.132 -0.545 -0.427
C2 -3.093 -0.473 0.394
C3 -3.245 0.173 1.611
C4 -2.109 0.188 2.398
N5 -0.954 -0.372 2.022
C6 -0.944 -0.954 0.824
C7 0.356 -1.531 0.343
C8 1.137 -0.480 -0.411
C9 0.942 -0.302 -1.780
C10 1.633 0.690 -2.467
C11 2.523 1.517 -1.789
C12 2.717 1.348 -0.423
C13 2.025 0.356 0.263
N14 -1.987 -1.031 -0.020
H15 -4.179 0.620 1.909
H16 -2.119 0.661 3.371
H17 0.924 -1.868 1.207
H18 0.144 -2.377 -0.307
H19 0.244 -0.940 -2.304
H20 1.477 0.817 -3.529
H21 3.063 2.286 -2.323
H22 3.408 1.987 0.109
H23 2.170 0.228 1.327

Aromatic bonds: C2:C3, C2:N14, C3:C4, C4:N5, N5:C6, C6:N14, C8:C9, C8:C13, C9:C10, C10:C11, C11:C12, C12:C13

Angles: F1–C2–C3 119°, F1–C2–N14 116°, C3–C2–N14 125°, C2–C3–C4 115°, C3–C4–N5 123°, C4–N5–C6 116°, N5–C6–C7 118°, N5–C6–N14 126°, C7–C6–N14 117°, C6–C7–C8 110°, C7–C8–C9 120°, C7–C8–C13 120°, C9–C8–C13 119°, C8–C9–C10 120°, C9–C10–C11 120°, C10–C11–C12 120°, C11–C12–C13 120°, C8–C13–C12 120°, C2–N14–C6 116°

## CP(C)c1cc(Cl)no1

Positions:
C1 0.601 -1.900 -0.872
P2 -0.811 -1.093 -0.018
C3 -0.276 -1.316 1.724
C4 -0.310 0.641 -0.244
C5 -0.993 1.711 -0.728
C6 -0.047 2.765 -0.656
Cl7 -0.286 4.385 -1.121
N8 1.106 2.384 -0.176
O9 0.946 1.028 0.089
H10 0.526 -1.728 -1.945
H11 0.538 -2.973 -0.696
H12 1.561 -1.532 -0.514
H13 -0.357 -2.374 1.970
H14 0.750 -0.987 1.882
H15 -0.940 -0.761 2.384
H16 -2.007 1.751 -1.080

Aromatic bonds: C4:C5, C4:O9, C5:C6, C6:N8, N8:O9

Angles: C1–P2–C3 99°, C1–P2–C4 99°, C3–P2–C4 99°, P2–C4–C5 131°, P2–C4–O9 120°, C5–C4–O9 109°, C4–C5–C6 103°, C5–C6–Cl7 127°, C5–C6–N8 113°, Cl7–C6–N8 120°, C6–N8–O9 105°, C4–O9–N8 110°